Computed geometry (gas phase, Å, at the energy minimum):

C#C[C@@]1(/C(=N/O)S(N)(=O)=O)CCC[C@@H]1S, C8H12N2O3S2:

27
C8H12N2O3S2
H -1.9100 -2.0740 -2.8573
H 3.2361 -1.4997 0.8277
C 0.4464 -0.0854 1.5377
C -0.8926 -0.3327 -0.6630
H 2.2359 0.9915 2.0344
C 1.9493 -0.0428 1.8538
S -0.2108 -1.6788 2.1183
C 1.0163 2.5631 -0.6952
H -2.5673 1.9699 -1.6840
N -0.8617 -1.1654 -1.6290
H 1.2614 3.5617 -0.9602
N -3.0793 1.1496 -1.3907
H 1.8969 -0.6800 -1.4580
H 3.3836 0.1427 0.2296
C 2.6763 -0.5939 0.6056
O -2.1102 -1.4030 -2.2003
O -3.2768 -0.6113 0.3258
H -0.1074 0.7168 2.0121
H -3.2700 0.4903 -2.1335
C 0.7322 1.4343 -0.3806
H 2.1730 -0.6056 2.7579
H -1.5058 -1.4504 1.8603
S -2.4174 0.4426 -0.0893
C 0.4206 0.0445 -0.0137
O -2.0404 1.4898 0.7973
H 1.2378 -1.9015 -0.3704
C 1.5840 -0.8724 -0.4354

Rotational constants (GHz): 0.741, 0.428, 0.392

C#C[C@@]1(/C(=N\O)S(N)(=O)=O)CCC[C@H]1S, C8H12N2O3S2:

27
C8H12N2O3S2
H 1.3177 1.6497 -1.3375
H 1.0264 -2.6143 0.5867
C 1.5162 -0.0265 0.5303
O -2.8230 -0.4775 0.5572
H 1.5605 -1.5729 -1.6936
O 0.7308 2.6703 0.8431
H 3.5203 -0.4452 1.5052
C 0.2198 0.2065 -0.1206
N -1.7333 -0.7295 2.7425
C 0.4642 0.0662 -2.6025
H 0.1405 -2.1121 -2.5933
H -1.3230 -0.2594 3.5364
C -0.6796 0.9510 0.8676
S -0.2975 -2.5919 0.3831
S -2.2020 0.2987 1.5789
C 0.4121 1.0600 -1.4239
C 0.5342 -1.3175 -1.9640
O -2.8767 1.3702 2.2160
N -0.4425 2.1189 1.3299
H 0.7475 3.5250 1.2824
H -1.1921 -1.5095 2.3805
H -1.3444 -1.0176 -0.9685
H -0.4208 1.7535 -1.5233
H -0.4440 0.1481 -3.1985
H 1.3069 0.2646 -3.2607
C 2.5797 -0.2631 1.0467
C -0.2977 -1.1456 -0.7005

Rotational constants (GHz): 0.648, 0.478, 0.382

C#C[C@@]1(C(=O)[C@@]23CNCC[C@@H]2NC3)CCCOC1, C14H20N2O2:

38
C14H20N2O2
C 0.5585 3.3918 -1.8804
C 0.7546 0.9465 -0.2495
H -3.2259 -3.4278 0.1951
H -1.5427 -3.7893 -0.1896
H 1.9709 -3.0587 -1.6008
C -0.5498 -1.2379 0.4583
H -1.0839 2.1830 -1.9144
C 2.1914 0.5364 0.1436
O -0.5726 -2.9666 2.1982
H 0.0633 4.2424 -2.3474
H -2.6050 -2.7956 2.4930
C 1.2590 -2.5329 -1.0138
H 0.8446 2.3599 1.3911
H 3.1616 2.2648 0.8806
H -1.9678 -4.4154 2.1480
H 2.7403 -0.0787 -0.5660
N 2.5464 1.9741 0.1322
H -0.3869 3.7918 0.0045
H -2.0944 -1.5257 -1.0342
C 0.5651 0.9974 -1.7892
H 1.5563 0.9947 -2.2451
H 1.2547 4.4245 -0.1059
O -1.3513 0.9696 0.8108
C -1.9644 -1.6862 0.0365
H -2.6743 -1.0458 0.5612
C 0.6173 3.5765 -0.3688
N -0.1359 2.1694 -2.2742
H -1.0956 -0.9957 2.5212
H 2.2374 0.0766 1.1362
C -2.1932 -3.1461 0.4048
C 0.4596 -1.9283 -0.3436
H 0.0515 0.0988 -2.1329
C -0.4407 0.2948 0.3732
C 1.1212 2.3339 0.3314
H 1.5688 3.3331 -2.2885
C -0.3750 -1.5992 1.9569
H 0.6342 -1.3654 2.2910
C -1.8972 -3.3651 1.8767

Rotational constants (GHz): 0.906, 0.275, 0.268